A relaxed molecule, computed positions (Å). Atoms in the order of the SMILES, hydrogens last

## CC/C=C\C=N\C=O

| atom | x (Å) | y (Å) | z (Å) |
| --- | --- | --- | --- |
| C1 | -0.608 | -0.994 | -2.440 |
| C2 | 0.273 | -0.026 | -1.651 |
| C3 | -0.556 | 0.939 | -0.867 |
| C4 | -0.605 | 1.093 | 0.466 |
| C5 | 0.191 | 0.341 | 1.415 |
| N6 | 0.058 | 0.532 | 2.677 |
| C7 | 0.930 | -0.198 | 3.502 |
| O8 | 2.113 | -0.331 | 3.306 |
| H9 | -1.214 | -1.599 | -1.768 |
| H10 | 0.000 | -1.663 | -3.049 |
| H11 | -1.281 | -0.454 | -3.103 |
| H12 | 0.955 | -0.581 | -1.010 |
| H13 | 0.891 | 0.542 | -2.350 |
| H14 | -1.210 | 1.568 | -1.463 |
| H15 | -1.274 | 1.824 | 0.901 |
| H16 | 0.906 | -0.394 | 1.046 |
| H17 | 0.433 | -0.600 | 4.393 |

Bonds of each atom but hydrogen, with their lengths:
C1: C2 1.528, H9 1.089, H10 1.090, H11 1.088
C2: C1 1.528, C3 1.494, H12 1.088, H13 1.092
C3: C2 1.494, C4 1.343, H14 1.086
C4: C3 1.343, C5 1.449, H15 1.082
C5: C4 1.449, N6 1.283, H16 1.090
N6: C5 1.283, C7 1.405
C7: N6 1.405, O8 1.206, H17 1.097
O8: C7 1.206

C3=C4 Z: C2 and C5 on the same side
C5=N6 E: C4 and C7 on opposite sides